**Bond dissociation enthalpies, calculated (gas phase, 298.15 K, ±2 kJ/mol)**

COCCC(=N)OCSC:

bond  radicals formed                           bond dissociation enthalpy (kJ/mol)
N-H   COCCC(=[N])OCSC + hydrogen atom ([H])     412.2
C-H   [CH2]OCCC(=N)OCSC + hydrogen atom ([H])   404.8
C-H   COC[CH]C(=N)OCSC + hydrogen atom ([H])    398.8
C-O   COCC[C]=N + CSC[O]                        398.7
C-C   [CH2]COC + CSCO[C]=N                      398.6
C-H   CO[CH]CC(=N)OCSC + hydrogen atom ([H])    397.8
C-H   [CH2]SCOC(=N)CCOC + hydrogen atom ([H])   397.0
C-H   COCCC(=N)O[CH]SC + hydrogen atom ([H])    393.4
C-O   methoxy radical (C[O]) + [CH2]CC(=N)OCSC  360.5
C-O   methyl radical ([CH3]) + CSCOC(=N)CC[O]   354.5
C-C   [CH2]OC + [CH2]C(=N)OCSC                  339.5
C-S   COCCC(=N)OC[S] + methyl radical ([CH3])   309.4
C-O   COCCC(=N)[O] + [CH2]SC                    304.5
C-S   [CH2]OC(=N)CCOC + C[S]                    299.8

COCCOC(=N)CC#N:

bond  radicals formed                            bond dissociation enthalpy (kJ/mol)
C-C   [CH2]C(=N)OCCOC + [C]#N                    474.6
N-H   COCCOC(=[N])CC#N + hydrogen atom ([H])     421.5
C-O   COCC[O] + N#CC[C]=N                        419.8
C-H   COC[CH]OC(=N)CC#N + hydrogen atom ([H])    414.9
C-H   [CH2]OCCOC(=N)CC#N + hydrogen atom ([H])   403.8
C-H   CO[CH]COC(=N)CC#N + hydrogen atom ([H])    395.1
C-H   COCCOC(=N)[CH]C#N + hydrogen atom ([H])    375.5
C-C   COCCO[C]=N + [CH2]C#N                      361.7
C-C   [CH2]OC + [CH2]OC(=N)CC#N                  361.4
C-O   methoxy radical (C[O]) + [CH2]COC(=N)CC#N  360.3
C-O   methyl radical ([CH3]) + N#CCC(=N)OCC[O]   352.5
C-O   [CH2]COC + N#CCC(=N)[O]                    347.0

COCCOC(=N)CCC(C)=O:

bond  radicals formed                                bond dissociation enthalpy (kJ/mol)
C-H   COC[CH]OC(=N)CCC(C)=O + hydrogen atom ([H])    419.4
C-O   COCC[O] + CC(=O)CC[C]=N                        416.1
N-H   COCCOC(=[N])CCC(C)=O + hydrogen atom ([H])     414.4
C-H   [CH2]C(=O)CCC(=N)OCCOC + hydrogen atom ([H])   409.2
C-H   [CH2]OCCOC(=N)CCC(C)=O + hydrogen atom ([H])   408.6
C-C   COCCO[C]=N + [CH2]CC(C)=O                      406.1
C-H   CO[CH]COC(=N)CCC(C)=O + hydrogen atom ([H])    395.9
C-H   COCCOC(=N)C[CH]C(C)=O + hydrogen atom ([H])    395.1
C-H   COCCOC(=N)[CH]CC(C)=O + hydrogen atom ([H])    394.1
C-O   methoxy radical (C[O]) + [CH2]COC(=N)CCC(C)=O  367.8
C-C   [CH2]OC + [CH2]OC(=N)CCC(C)=O                  367.3
C-C   [CH2]CC(=N)OCCOC + acetyl radical (C[C]=O)     363.6
C-C   COCCOC(=N)CC[C]=O + methyl radical ([CH3])     362.7
C-O   methyl radical ([CH3]) + CC(=O)CCC(=N)OCC[O]   353.0
C-C   [CH2]C(=N)OCCOC + [CH2]C(C)=O                  338.9
C-O   [CH2]COC + CC(=O)CCC(=N)[O]                    337.9